Computed geometry (gas phase, Å, at the energy minimum)

28
C14H11NO2
H -1.8266 1.1209 1.8349
O 0.8420 -0.0063 2.4323
O 1.3563 0.2347 0.2532
H -2.6186 -1.7270 -2.1312
C 4.8255 -0.5228 0.1666
C -4.6550 -1.7077 -0.4168
H 2.8949 -1.4732 2.5490
H -0.2180 2.7507 -1.3050
H 5.6986 -0.2186 -0.3552
H -0.4951 -0.4631 -1.9073
C 1.5224 -0.2791 1.4797
C -1.2556 -0.3920 -1.1415
C 0.2693 1.1678 0.1113
C 3.8379 -0.8672 0.7627
N -5.6503 -2.2898 -0.5266
C 2.6540 -1.2860 1.5056
H 1.7787 2.6150 -2.6768
C -2.4411 -1.0973 -1.2717
C 0.5571 2.0277 -1.0808
C -3.4220 -0.9859 -0.2823
C -1.0345 0.4161 -0.0259
H -3.9717 -0.1034 1.5950
C -2.0117 0.5143 0.9596
H 2.4311 1.2354 -1.6243
C 1.6498 1.9507 -1.8356
C -3.2089 -0.1780 0.8342
H 2.2648 -2.2148 1.0829
H 0.2266 1.7789 1.0138

Structure: C#CCC(=O)O[C@@H](C=C)c1ccc(C#N)cc1

17
C7H7ClO2
C -0.7996 0.1310 0.5302
O -1.3460 -0.9238 0.6509
H 2.4139 -2.3703 -1.4518
C -1.8484 1.1339 2.5373
C -1.0003 1.3659 1.3780
H 3.6141 -1.2711 -2.3280
H -3.1645 0.7834 4.3461
H -1.4299 2.1330 0.7315
Cl -0.8665 -0.5185 -2.6628
H -0.0191 1.7334 1.6782
O 0.1268 0.4072 -0.4297
C -2.5454 0.9514 3.5006
C 0.3640 -0.6258 -1.3625
H 1.9231 0.5191 -2.3873
H 0.2235 -1.5945 -0.8943
C 1.7219 -0.4427 -1.9346
C 2.6323 -1.4114 -1.9017

Structure: C#CCC(=O)O[C@@H](Cl)C=C

17
C7H8O2
C -2.6762 0.8296 -2.0228
H -1.6043 -1.4027 0.0101
H -1.9465 1.1236 -0.0721
C 0.5757 -0.3004 0.5422
H -1.3633 -1.3948 -1.7554
H -2.7209 0.1854 -2.8914
H -3.2187 1.7623 -2.0685
O 0.1666 -0.6156 -0.6976
H 2.2693 0.8045 -0.0667
H 2.5381 -0.9178 0.0081
H 3.5357 0.2909 3.9358
C 2.0752 -0.0845 0.5356
C 3.1218 0.1880 2.9641
O -0.1509 -0.1945 1.4911
C 2.6420 0.0674 1.8674
C -1.9869 0.4779 -0.9396
C -1.2568 -0.8193 -0.8404

Structure: C#CCC(=O)OCC=C